Calculated reaction energies (isolated molecules, 298.15 K, ±0.4 to 0.9 kcal/mol)

reaction	type	ΔH (kcal/mol)	Gibbs energy of reaction (kcal/mol)
Sc1nc(Cc2ccc(Cl)cc2)c[nH]1 + hydrogen chloride (Cl) ⇌ Sc1nc(Cc2ccccc2)c[nH]1 + chlorine (ClCl)	reverse of the chlorination of the aromatic ring	30.3	29.8
O=[N+]([O-])c1[nH]c(S)nc1Cc1ccccc1 + water (O) ⇌ Sc1nc(Cc2ccccc2)c[nH]1 + nitric acid (O[N+](=O)[O-])	reverse of the nitration of the aromatic ring with nitric acid	30.3	28.1
N#CCSCCC1CC=CCC1 ⇌ C=CCCSCC#N + 1,3-butadiene (C=CC=C)	reverse of the Diels-Alder reaction with 1,3-butadiene	39.8	24.8
N#CCSCCCCBr ⇌ C=CCCSCC#N + hydrogen bromide (Br)	reverse of the addition of hydrogen bromide to the C=C bond	16.9	6.3
Clc1nonc1Cl + hydrogen bromide (Br) ⇌ Clc1nonc1Br + hydrogen chloride (Cl)	reverse of the exchange of bromine for chlorine	-1.3	-1.7
propanal (CCC=O) + CCCC(=O)CC(=O)O ⇌ CCC(=O)CCC(=O)CC(=O)O + methane (C)	reverse of the exchange of groups with methane	-12.0	-9.5
CCC(=O)CCC(CC(=O)O)=NO + water (O) ⇌ CCC(=O)CCC(=O)CC(=O)O + hydroxylamine (NO)	reverse of the oxime formation	9.0	7.9
O=CC(O)C(=O)Br + hydrogen ([H][H]) ⇌ O=CC(O)C(O)Br	reverse of the loss of hydrogen from the alcohol	-16.3	-7.1
O=CC(=O)C(O)Br + hydrogen ([H][H]) ⇌ O=CC(O)C(O)Br	reverse of the loss of hydrogen from the alcohol	-22.4	-13.2
CCc1nc(Cl)cc(CN)n1 + hydrogen chloride (Cl) ⇌ CCc1nccc(CN)n1 + chlorine (ClCl)	reverse of the chlorination of the aromatic ring	31.2	30.6
CCc1ncc(Cl)c(CN)n1 + hydrogen chloride (Cl) ⇌ CCc1nccc(CN)n1 + chlorine (ClCl)	reverse of the chlorination of the aromatic ring	28.0	27.6
acetamidobenzene (CC(=O)Nc1ccccc1) + isobutane (CC(C)C) ⇌ CC(C)CC(=O)Nc1ccccc1 + methane (C)	reverse of the exchange of groups with methane	-3.1	-0.7
CC(C)CC(=O)O + aniline (Nc1ccccc1) ⇌ CC(C)CC(=O)Nc1ccccc1 + water (O)	reverse of the hydrolysis of the C(=O)-N bond	-1.9	-0.1
C=CC(Cl)CN=C(C)OC + hydrogen chloride (Cl) ⇌ C=CCCN=C(C)OC + chlorine (ClCl)	reverse of the chlorination of a saturated carbon	31.0	30.4
COC(C)=NCCC(C)Cl ⇌ C=CCCN=C(C)OC + hydrogen chloride (Cl)	reverse of the addition of hydrogen chloride to the C=C bond	19.2	8.1
C=C(C)CC(CO)C(C)CC ⇌ C=C(C)CC(CO)C1CCC1 + hydrogen ([H][H])	reverse of the opening of the four-membered ring with hydrogen	32.1	24.7
CC1(CC(CO)C2CCC2)CC=CCC1 ⇌ C=C(C)CC(CO)C1CCC1 + 1,3-butadiene (C=CC=C)	reverse of the Diels-Alder reaction with 1,3-butadiene	34.5	19.1
O=[N+]([O-])c1cc(Cl)ccc1C1C=C(CO)C1 + water (O) ⇌ OCC1=CC(c2ccc(Cl)cc2)C1 + nitric acid (O[N+](=O)[O-])	reverse of the nitration of the aromatic ring with nitric acid	26.9	25.2
OCC1(Br)CC(c2ccc(Cl)cc2)C1Br ⇌ OCC1=CC(c2ccc(Cl)cc2)C1 + bromine (BrBr)	reverse of the addition of bromine to the C=C bond	36.5	23.8
CB(CO)CCl + hydrogen chloride (Cl) ⇌ CB(C)CO + chlorine (ClCl)	reverse of the chlorination of a saturated carbon	27.2	26.2
CB(C)C=O + hydrogen ([H][H]) ⇌ CB(C)CO	reverse of the loss of hydrogen from the alcohol	-23.6	-14.4